# Calculated bond strengths (isolated molecules, 298.15 K, from a machine-learned potential, ±1.9 kJ/mol)

## O=C1CCCCN1F

bond  radicals formed                      bond dissociation enthalpy (kJ/mol)
C-H   O=C1CC[CH]CN1F + hydrogen atom, [H]  421
C-H   O=C1C[CH]CCN1F + hydrogen atom, [H]  416
C-H   O=C1CCC[CH]N1F + hydrogen atom, [H]  396
C-H   O=C1[CH]CCCN1F + hydrogen atom, [H]  395
F-N   O=C1CCCC[N]1 + fluorine atom, [F]    300

## O=C1CCCCN1O

bond  radicals formed                        bond dissociation enthalpy (kJ/mol)
C-H   O=C1CC[CH]CN1O + hydrogen atom, [H]    418
C-H   O=C1C[CH]CCN1O + hydrogen atom, [H]    415
C-H   O=C1[CH]CCCN1O + hydrogen atom, [H]    393
C-H   O=C1CCC[CH]N1O + hydrogen atom, [H]    383
O-H   [O]N1CCCCC1=O + hydrogen atom, [H]     350
N-O   O=C1CCCC[N]1 + hydroxyl radical, [OH]  300